Calculated geometry (isolated molecules, Å, at the energy minimum)

26
C11H11BrN2O
C -1.1769 1.3019 1.0321
Br 0.4573 1.9363 -3.4320
H 1.6124 -2.2559 -2.7682
H 2.1788 1.1495 -1.8179
C -0.5056 0.4847 3.1917
H 0.6026 1.3418 -1.0095
O -0.4439 -2.2731 -1.8216
H -0.4732 -2.0073 0.8950
H 1.9048 -0.8315 -3.7889
C -0.5977 -1.0165 1.3118
H -0.0144 -1.6027 3.2931
C -1.3229 -0.2270 -0.9701
H -1.0475 2.5236 2.7968
C -0.3406 -0.7944 2.6554
N 0.9286 -0.4749 -1.9687
H 2.8894 -1.0985 -2.3329
H -1.5039 2.1178 0.4004
C -0.9238 1.5363 2.3770
C 1.1226 0.9125 -1.8541
C -1.0204 0.0285 0.4873
H -2.2459 -0.7972 -1.0589
C 1.8973 -1.2109 -2.7662
H -1.4566 0.7149 -1.5015
C -0.2617 -1.0863 -1.6339
N -0.0199 0.9097 5.7024
C -0.2389 0.7186 4.5814
SMILES: CN(CBr)C(=O)Cc1ccc(C#N)cc1

16
C5H7BrN2O
H 1.5175 1.5103 -0.4936
N 0.1253 -0.0203 -0.3280
C -0.3115 0.0784 -1.7025
O -0.9791 -1.9869 -0.1006
H 1.3203 0.8878 1.1333
C -1.3395 1.1198 -1.8638
H -0.7229 -0.8831 -1.9979
N -2.1234 1.9639 -1.9579
H 0.5335 0.3245 -2.3455
Br 1.9438 -1.6333 2.0647
C -0.3102 -1.0963 0.3910
H -0.0831 -0.2312 2.3870
H 0.0729 1.9479 0.4303
C 0.7860 1.1471 0.2268
C 0.0703 -1.1632 1.8539
H -0.4999 -1.9654 2.3029
SMILES: CN(CC#N)C(=O)CBr

17
C6H7N3O
H 2.1169 0.2648 0.5384
C -1.1175 -0.2224 0.0751
H 0.8700 1.4895 0.6379
C -1.6100 1.1508 0.5328
N -0.8450 1.7240 2.9679
C 0.6906 -1.6757 -0.5320
C -1.1959 1.4765 1.8948
N 0.2311 -0.4013 -0.0218
C 1.1230 -1.5644 -1.9345
C 1.2270 0.6547 0.0474
H -2.6942 1.1124 0.4833
H 1.5316 -2.0286 0.0641
H -0.1267 -2.3881 -0.4626
H -1.2593 1.9329 -0.1406
O -1.9210 -1.0985 -0.1737
H 1.5016 1.0009 -0.9505
N 1.4779 -1.4277 -3.0260
SMILES: CN(CC#N)C(=O)CC#N

21
C6H11N3O
C -0.3507 2.2862 0.7421
H 0.3461 2.4149 -1.7778
H -1.9162 -2.1623 0.8150
C 0.2651 -1.2204 -0.5471
H 0.3367 -3.3452 -0.5851
H 0.7347 0.7188 -2.0343
C -0.0874 -2.5697 0.0522
H -1.0028 1.9107 1.5259
C 0.7649 1.5247 -1.3110
H 0.3790 -2.6549 1.0379
H 1.3454 -1.1357 -0.6877
C 0.8588 2.8623 1.3555
H -0.2045 -1.1315 -1.5279
N 1.8297 3.3079 1.7969
H 1.8043 1.7310 -1.0456
O -0.7084 -0.2807 1.4297
N -1.5368 -2.7407 0.0766
N -0.0291 1.1912 -0.1439
H -0.8624 3.0730 0.1885
H -1.7703 -3.6978 0.3006
C -0.1960 -0.0819 0.3393
SMILES: CN(CC#N)C(=O)CCN

20
C6H10N2O2
C -1.6918 -1.0382 -0.1587
H -2.1731 -0.6273 -1.0481
C -0.1406 1.0675 1.0959
H -1.9987 -2.0773 -0.0486
H 1.4357 -1.7805 -1.1569
C 0.3571 -1.8974 -1.2117
H 0.3639 2.7928 2.2573
H -0.6271 0.5701 1.9377
O 1.7200 0.1081 -0.0591
H 1.6376 1.5707 2.1926
H 1.9609 2.2015 0.0457
H -0.9163 1.5810 0.5244
C 0.8700 2.0821 1.6068
H -2.0290 -0.4913 0.7130
N -0.4928 -1.3997 -3.6476
O 1.4461 2.8311 0.5608
C 0.5279 0.0382 0.2094
C -0.0937 -1.6250 -2.5866
N -0.2461 -0.9831 -0.2675
H 0.0901 -2.9233 -0.9587
SMILES: CN(CC#N)C(=O)CCO

17
C5H8N2O2
N 0.0721 -0.5488 3.5240
H 0.5636 -1.6153 -1.5061
C -0.1191 -0.8299 -1.8447
H 1.9380 1.3178 0.5397
H 1.8858 -0.4186 0.8838
C -0.7512 -0.1667 -0.6304
H 1.8566 0.1683 -0.7893
C 1.5168 0.3657 0.2208
O -1.1172 -1.3650 -2.6593
H 0.4680 -0.0935 -2.4006
H -0.1377 1.9804 1.6664
N 0.0692 0.4526 0.2599
O -1.9651 -0.1968 -0.4988
C -0.2138 0.1274 2.6314
H -1.5970 1.0262 1.3311
H -1.9486 -1.1828 -2.1984
C -0.5204 0.9790 1.4704
SMILES: CN(CC#N)C(=O)CO